Calculated conformers (gas phase, atoms numbered as in the SMILES, hydrogens last, machine-learned potential, ±0.4 kJ/mol)

C[C@H]1CCCCOC[C@H]1Nc1cncnc1

conformer: shape | ΔE (kJ/mol)
- 1: C8-C9-N10-C11 -141°; C9-N10-C11-C12 34° | 0.0
- 2: C8-C9-N10-C11 -67°; C9-N10-C11-C12 160° | 0.5
- 3: C8-C9-N10-C11 -71°; C9-N10-C11-C12 -21° | 4.7
- 4: C8-C9-N10-C11 -86°; C9-N10-C11-C12 15° | 5.2

C[C@H]1CCCCOC[C@@H]1Nc1cncnc1

- 1: C8-C9-N10-C11 170°; C9-N10-C11-C12 -22° | 0.0
- 2: C8-C9-N10-C11 72°; C9-N10-C11-C12 21° | 3.5
- 3: C8-C9-N10-C11 146°; C9-N10-C11-C12 161° | 5.8
- 4: C8-C9-N10-C11 169°; C9-N10-C11-C12 -15° | 7.4

C=Cc1[nH]c(OC(C)C)nc1NOC(=O)c1cccnn1

- 1: C1-C2-C3-N4 1°; N4-C5-O6-C7 176°; C5-O6-C7-C8 -79°; N10-C11-N12-O13 153°; C11-N12-O13-C14 -96° | 0.0
- 2: C1-C2-C3-N4 3°; N4-C5-O6-C7 176°; C5-O6-C7-C8 159°; N10-C11-N12-O13 153°; C11-N12-O13-C14 -118°; hydrogen bond N12-H···O15 2.04 Å | 0.2
- 3: C1-C2-C3-N4 -4°; N4-C5-O6-C7 -176°; C5-O6-C7-C8 79°; N10-C11-N12-O13 -155°; C11-N12-O13-C14 126°; hydrogen bond N12-H···O15 2.05 Å | 0.4
- 4: C1-C2-C3-N4 -3°; N4-C5-O6-C7 176°; C5-O6-C7-C8 160°; N10-C11-N12-O13 128°; C11-N12-O13-C14 -90° | 9.1
- 5: C1-C2-C3-N4 2°; N4-C5-O6-C7 178°; C5-O6-C7-C8 -64°; N10-C11-N12-O13 154°; C11-N12-O13-C14 -105°; hydrogen bond N12-H···O15 2.06 Å | 9.9

O=S(=O)(N[C@H]1CC[C@H]2NCC[C@H]21)c1ncno1

- 1: O1-S2-N4-C5 164°; S2-N4-C5-C6 89°; O1-S2-C13-N14 94°; hydrogen bond N4-H···N9 2.08 Å | 0.0
- 2: O1-S2-N4-C5 -24°; S2-N4-C5-C6 92°; O1-S2-C13-N14 116°; hydrogen bond N4-H···N9 2.08 Å | 0.6
- 3: O1-S2-N4-C5 -175°; S2-N4-C5-C6 155°; O1-S2-C13-N14 152° | 5.8
- 4: O1-S2-N4-C5 -178°; S2-N4-C5-C6 141°; O1-S2-C13-N14 -62° | 7.4
- 5: O1-S2-N4-C5 -38°; S2-N4-C5-C6 126°; O1-S2-C13-N14 132° | 11.4